Reaction enthalpies from bond strengths, calculated (isolated molecules, 298.15 K, bond dissociation enthalpies in kJ/mol, machine-learned potential, ±2 kJ/mol):

CC(=O)c1nc(F)cs1 + hydrogen, [H][H] → CC(=O)c1nccs1 + hydrogen fluoride, F: ΔH -82.4 kJ/mol
  broken: C-F in CC(=O)c1nc(F)cs1 532.3, H-H in hydrogen, [H][H] 435.4
  formed: C-H in CC(=O)c1nccs1 479.8, F-H in hydrogen fluoride, F 570.3